Reaction enthalpies from bond strengths (calculated, gas phase, 298.15 K, bond dissociation enthalpies in kJ/mol, from a machine-learned potential, ±1.6 kJ/mol)

allene, C=C=C + ammonia, N -> C=C=CN + hydrogen, [H][H]: ΔH 69.9 kJ/mol
  broken: C-H in allene, C=C=C 379.1, N-H in ammonia, N 448.6
  formed: C-N in C=C=CN 322.4, H-H in hydrogen, [H][H] 435.4